Enthalpies of isomers, computed (gas phase, 298.15 K, ±0.012 eV)

C18H25BrF2OS

| isomer | enthalpy above the lowest of these (eV) |
| --- | --- |
| CC(C)c1cc([C@@H](O)[C@H]2CCSC2)cc(C(C)(C)Br)c1C(F)F | 0.000 |
| CC(C)c1cc([C@@H](O)[C@@H]2CCSC2)cc(C(C)(C)Br)c1C(F)F | 0.003 |

C9H18FNO

| isomer | enthalpy above the lowest of these (eV) |
| --- | --- |
| CCO[C@@H]1CCCC[C@]1(F)CN | 0.000 |
| CCO[C@@H]1CCCC[C@@]1(F)CN | 0.081 |